Computed reaction enthalpies from bond strengths (gas phase, 298.15 K, bond dissociation enthalpies in kcal/mol, ±0.6 kcal/mol):

O=P(O)(O)OCC(O)c1ccc(Cl)cc1 + C (methane) -> CCl (chloromethane) + O=P(O)(O)OCC(O)c1ccccc1
Broken: Cl-C in O=P(O)(O)OCC(O)c1ccc(Cl)cc1 96.7, C-H in C (methane) 104.7
Formed: Cl-C in CCl (chloromethane) 83.6, C-H in O=P(O)(O)OCC(O)c1ccccc1 113.0
ΔH = 201.4 - 196.6 = 4.8 kcal/mol

C=CCNc1cccc(C#N)c1 + N (ammonia) -> N#Cc1cccc(NCN)c1 + C=C (ethylene)
Broken: C-C in C=CCNc1cccc(C#N)c1 92.0, N-H in N (ammonia) 107.2
Formed: C-N in N#Cc1cccc(NCN)c1 80.3, C-H in C=C (ethylene) 110.5
ΔH = 199.2 - 190.8 = 8.4 kcal/mol

CC(C)c1ccc2c(Cl)c[nH]c2c1 + ClCl (chlorine) -> Cl (hydrogen chloride) + CC(C)c1cc2[nH]cc(Cl)c2cc1Cl
Broken: H-C in CC(C)c1ccc2c(Cl)c[nH]c2c1 112.5, Cl-Cl in ClCl (chlorine) 57.8
Formed: H-Cl in Cl (hydrogen chloride) 103.0, C-Cl in CC(C)c1cc2[nH]cc(Cl)c2cc1Cl 95.3
ΔH = 170.3 - 198.3 = -28.0 kcal/mol

CC(CC1CC1)CS(C)(=O)=O + CCl (chloromethane) -> CCC(C)CS(C)(=O)=O + ClC1CC1 (chlorocyclopropane)
Broken: C-C in CC(CC1CC1)CS(C)(=O)=O 99.1, C-Cl in CCl (chloromethane) 83.6
Formed: C-C in CCC(C)CS(C)(=O)=O 89.5, C-Cl in ClC1CC1 (chlorocyclopropane) 91.7
ΔH = 182.7 - 181.2 = 1.5 kcal/mol

CC(C)CC#CCC1CC1 + F (hydrogen fluoride) -> FC#CCC1CC1 + CC(C)C (isobutane)
Broken: C-C in CC(C)CC#CCC1CC1 125.5, F-H in F (hydrogen fluoride) 136.3
Formed: C-F in FC#CCC1CC1 128.4, C-H in CC(C)C (isobutane) 101.8
ΔH = 261.8 - 230.2 = 31.6 kcal/mol